Calculated positions (Å), relaxed molecules. Atoms in no particular order

atom,x (Å),y (Å),z (Å)
H1,-1.65,-1.43,-1.00
H2,-0.56,-2.31,0.05
H3,0.01,1.14,-1.39
O4,-1.00,2.40,1.43
O5,-1.37,-0.33,1.29
O6,0.00,3.33,-0.34
C7,-0.64,-1.44,-0.61
C8,-0.45,-0.19,0.25
C9,0.33,-1.55,-1.70
H10,-1.71,1.06,-0.97
H11,0.64,-1.44,2.24
C12,1.36,-1.13,1.48
H13,0.00,4.07,0.28
C14,-0.69,1.08,-0.57
H15,-1.41,0.53,1.74
H16,2.27,-0.78,1.96
C17,1.13,-1.63,-2.59
O18,0.86,-0.04,0.72
H19,1.84,-1.70,-3.38
C20,-0.58,2.31,0.29
H21,1.61,-1.97,0.83

Bonds of each atom but hydrogen, with their lengths:
O4: C20 1.22
O5: C8 1.40, H15 0.97
O6: H13 0.97, C20 1.33
C7: H1 1.08, H2 1.09, C8 1.53, C9 1.46
C8: O5 1.40, C7 1.53, C14 1.53, O18 1.40
C9: C7 1.46, C17 1.20
C12: H11 1.09, H16 1.09, O18 1.42, H21 1.09
C14: H3 1.08, C8 1.53, H10 1.10, C20 1.50
C17: C9 1.20, H19 1.06
O18: C8 1.40, C12 1.42
C20: O4 1.22, O6 1.33, C14 1.50

Double bond: O4=C20
Triple bond: C9#C17

SMILES: C#CC[C@](O)(CC(=O)O)OC

Atoms in the order of the SMILES: C17, C9, C7, C8, O5, C14, C20, O4, O6, O18, C12

---

atom,x (Å),y (Å),z (Å)
H1,-2.25,-0.10,-2.95
H2,1.41,-2.95,0.25
C3,0.65,-2.19,0.44
H4,-0.02,-2.16,-0.41
H5,-0.35,-0.02,1.79
H6,-3.23,1.03,-2.02
C7,-2.22,0.80,-2.34
C8,-0.63,0.45,-0.22
H9,0.07,-2.50,1.31
C10,0.26,0.28,0.93
C11,-1.35,0.61,-1.18
H12,1.96,-0.87,1.53
H13,-1.86,1.61,-2.96
H14,1.89,-0.54,-0.19
H15,0.23,2.39,1.47
C16,0.96,1.60,1.27
H17,1.58,1.92,0.44
H18,1.59,1.48,2.15
C19,1.29,-0.83,0.67

Bonds of each atom but hydrogen, with their lengths:
C3: H2 1.09, H4 1.08, H9 1.09, C19 1.52
C7: H1 1.09, H6 1.08, C11 1.46, H13 1.08
C8: C10 1.46, C11 1.21
C10: H5 1.10, C8 1.46, C16 1.53, C19 1.54
C11: C7 1.46, C8 1.21
C16: C10 1.53, H15 1.09, H17 1.08, H18 1.09
C19: C3 1.52, C10 1.54, H12 1.09, H14 1.09

Triple bond: C8#C11

SMILES: CC#C[C@H](C)CC

Atoms in the order of the SMILES: C7, C11, C8, C10, C16, C19, C3